Calculated vibrations of CC[C@]1(B(O)O/C=C/[C@H]2CCC[C@](CO)(C(N)=O)C2)CCCNC1, C17H31BN2O4 (isolated molecules, harmonic):

Frequencies (harmonic, cm-1): 6, 19, 29, 32, 48, 62, 66, 80, 119, 123, 136, 149, 160, 175, 194, 205, 214, 222, 237, 252, 266, 296, 299, 311, 312, 338, 362, 382, 388, 406, 419, 433, 442, 470, 485, 495, 511, 530, 544, 560, 572, 586, 614, 642, 678, 712, 716, 776, 780, 781, 821, 841, 845, 864, 874, 887, 890, 919, 928, 950, 954, 959, 964, 977, 1000, 1023, 1036, 1042, 1050, 1071, 1072, 1078, 1092, 1114, 1121, 1130, 1133, 1139, 1160, 1160, 1176, 1190, 1201, 1206, 1216, 1232, 1248, 1251, 1272, 1287, 1300, 1304, 1311, 1319, 1326, 1339, 1340, 1350, 1356, 1365, 1372, 1374, 1380, 1383, 1389, 1390, 1401, 1402, 1409, 1416, 1420, 1448, 1475, 1485, 1486, 1487, 1492, 1496, 1498, 1502, 1504, 1507, 1509, 1517, 1520, 1636, 1727, 1753, 2984, 2999, 3003, 3006, 3007, 3018, 3018, 3022, 3028, 3031, 3036, 3048, 3056, 3061, 3069, 3074, 3076, 3078, 3088, 3092, 3104, 3104, 3108, 3112, 3150, 3191, 3516, 3567, 3698, 3866, 3885
Zero-point energy: 13.191 eV
Entropy at 298.15 K (vibrations below 60 cm^-1 counted as 60): 708.5 J/(mol K)
Rotational constants (GHz): 0.553, 0.078, 0.075